Computed enthalpies of homolysis (gas phase, 298.15 K, some bonds left out, machine-learned potential, ±0.02 eV)

COC1CCCC(N(C)C)C1

bond: radicals formed | enthalpy of homolysis (eV)
C-N: C[N]C1CCCC(OC)C1 + methyl radical, [CH3] | 3.320
C-N: COC1C[CH]CCC1 + C[N]C | 3.352
C-O: methyl radical, [CH3] + CN(C)C1CCCC([O])C1 | 3.611
C-O: methoxy radical, C[O] + CN(C)C1C[CH]CCC1 | 3.753
C-H: [CH2]N(C)C1CCCC(OC)C1 + hydrogen atom, [H] | 3.940
C-H: COC1CCC[C](N(C)C)C1 + hydrogen atom, [H] | 3.987
C-H: CO[C]1CCCC(N(C)C)C1 + hydrogen atom, [H] | 4.124
C-H: [CH2]OC1CCCC(N(C)C)C1 + hydrogen atom, [H] | 4.128
C-H: COC1C[CH]CC(N(C)C)C1 + hydrogen atom, [H] | 4.285
C-H: COC1CC[CH]C(N(C)C)C1 + hydrogen atom, [H] | 4.297
C-H: COC1[CH]C(N(C)C)CCC1 + hydrogen atom, [H] | 4.306
C-H: COC1[CH]CCC(N(C)C)C1 + hydrogen atom, [H] | 4.342

O=C(C=CC(O)c1ccccc1)[N+](=O)[O-]

C-N: O=[C]C=CC(O)c1ccccc1 + O=[N+][O-] | 2.208
C-H: O=C(C=C[C](O)c1ccccc1)[N+](=O)[O-] + hydrogen atom, [H] | 2.765
C-O: O=C(C=C[CH]c1ccccc1)[N+](=O)[O-] + hydroxyl radical, [OH] | 2.998
C-C: O=C(C=C[CH]O)[N+](=O)[O-] + phenyl radical, [c]1ccccc1 | 3.396
C-C: [CH]=CC(=O)[N+](=O)[O-] + O[CH]c1ccccc1 | 3.875
O-H: [O]C(C=CC(=O)[N+](=O)[O-])c1ccccc1 + hydrogen atom, [H] | 4.681
C-H: O=C([C]=CC(O)c1ccccc1)[N+](=O)[O-] + hydrogen atom, [H] | 4.791
C-H: O=C(C=[C]C(O)c1ccccc1)[N+](=O)[O-] + hydrogen atom, [H] | 4.828
C-H: O=C(C=CC(O)c1[c]cccc1)[N+](=O)[O-] + hydrogen atom, [H] | 4.896
C-H: O=C(C=CC(O)c1c[c]ccc1)[N+](=O)[O-] + hydrogen atom, [H] | 4.899
C-H: O=C(C=CC(O)c1cc[c]cc1)[N+](=O)[O-] + hydrogen atom, [H] | 4.906